Conformers (computed, gas phase, atoms numbered as in the SMILES, hydrogens last, machine-learned potential, ±0.4 kJ/mol)

**C1CC[C@H]2NCN[C@H]2C1**

conformer: shape | energy above the lowest (kJ/mol)
- 1: N5 on C4 equatorial; N7 on C8 axial | 0.00
- 2: differs in other angles | 6.36
- 3: differs in other angles | 8.99
- 4: differs in other angles | 11.72
- 5: differs in other angles | 18.89

**C[C@@H]1C[C@@H](OC[C@H]2CCCNCN2)C[C@@H]1P(C)C**

- 1: C3-C4-O5-C6 -73°; C4-O5-C6-C7 170°; O5-C6-C7-C8 177°; C14-C15-P16-C17 73° | 0.00
- 2: C3-C4-O5-C6 -165°; C4-O5-C6-C7 178°; O5-C6-C7-C8 177°; C14-C15-P16-C17 73° | 12.42
- 3: C3-C4-O5-C6 -94°; C4-O5-C6-C7 77°; O5-C6-C7-C8 59°; C14-C15-P16-C17 58° | 12.54
- 4: C3-C4-O5-C6 -74°; C4-O5-C6-C7 -117°; O5-C6-C7-C8 60°; C14-C15-P16-C17 58° | 14.62
- 5: C3-C4-O5-C6 -79°; C4-O5-C6-C7 -99°; O5-C6-C7-C8 -52°; C14-C15-P16-C17 57° | 15.61

**C[C@@H]1C[C@H](OC[C@H]2CCCNCN2)C[C@@H]1P(C)C**

- 1: C3-C4-O5-C6 173°; C4-O5-C6-C7 170°; O5-C6-C7-C8 176°; C14-C15-P16-C17 69° | 0.00
- 2: C3-C4-O5-C6 172°; C4-O5-C6-C7 -179°; O5-C6-C7-C8 54°; C14-C15-P16-C17 171° | 1.85
- 3: C3-C4-O5-C6 174°; C4-O5-C6-C7 179°; O5-C6-C7-C8 177°; C14-C15-P16-C17 170° | 3.60
- 4: C3-C4-O5-C6 71°; C4-O5-C6-C7 -174°; O5-C6-C7-C8 67°; C14-C15-P16-C17 48° | 7.26
- 5: C3-C4-O5-C6 176°; C4-O5-C6-C7 180°; O5-C6-C7-C8 -176°; C14-C15-P16-C17 -48°; hydrogen bond N13-H···O5 2.22 Å | 7.28

**Fc1ccc([C@@H]2CC[C@@H](c3cccs3)C2)cc1**

- 1: C4-C5-C6-C7 65°; C8-C9-C10-C11 -125° | 0.00
- 2: C4-C5-C6-C7 56°; C8-C9-C10-C11 -116° | 0.35
- 3: C4-C5-C6-C7 70°; C8-C9-C10-C11 137° | 1.54
- 4: C4-C5-C6-C7 60°; C8-C9-C10-C11 62° | 3.34
- 5: C4-C5-C6-C7 163°; C8-C9-C10-C11 -136° | 3.53

**N#C[C@@](N)(CO)C(F)(F)F**

- 1: C2-C3-N4-H11 73°; C2-C3-C5-O6 -63°; C3-C5-O6-H15 76°; C2-C3-C7-F8 -172° | 0.00
- 2: C2-C3-N4-H11 -47°; C2-C3-C5-O6 -61°; C3-C5-O6-H15 -47°; C2-C3-C7-F8 58°; hydrogen bond O6-H···N4 2.29 Å | 4.54
- 3: C2-C3-N4-H11 -71°; C2-C3-C5-O6 -169°; C3-C5-O6-H15 -78°; C2-C3-C7-F8 -57° | 4.78
- 4: C2-C3-N4-H11 71°; C2-C3-C5-O6 -65°; C3-C5-O6-H15 179°; C2-C3-C7-F8 66° | 6.60
- 5: C2-C3-N4-H11 -52°; C2-C3-C5-O6 -163°; C3-C5-O6-H15 80°; C2-C3-C7-F8 180° | 9.10

**C[Si](C)(C)NC(=O)Nc1ccc(C#N)cc1**

- 1: C1-Si2-N5-C6 -62°; Si2-N5-C6-O7 0°; N5-C6-N8-C9 -179°; C6-N8-C9-C10 175° | 0.00
- 2: C1-Si2-N5-C6 62°; Si2-N5-C6-O7 0°; N5-C6-N8-C9 7°; C6-N8-C9-C10 -145° | 5.55